Acidities (computed, isolated molecules, 298.15 K, ±0.5 kcal/mol)

**CCNc1ncco1**

ion formed: atom, deprotonation enthalpy (kcal/mol)
- CC[N-]c1ncco1: N, 356.9

**CCOC(=O)C1(N)CN1**

- CCOC(=O)C1(N)C[N-]1: N, 375.5